## Enthalpies of isomers, calculated (gas phase, 298.15 K, machine-learned potential, ±0.01 eV)

### C8H10O4

isomer,relative enthalpy (eV)
C=C/C=C(\C(=O)O)C(=O)CCO,0.033
C=C/C=C(/C(=O)O)C(=O)CCO,0.000

### C9H11NO3

isomer,relative enthalpy (eV)
C=C[C@H](CC#N)OC(=O)C[C@H]1CO1,0.011
C=C[C@H](CC#N)OC(=O)C[C@@H]1CO1,0.000

### C14H21N

isomer,relative enthalpy (eV)
CN(C)[C@H]1CCCC[C@H]1c1ccccc1,0.149
CN(C)[C@H]1CCCC[C@@H]1c1ccccc1,0.000